# Bonds broken and formed, computed (gas phase, 298.15 K, bond dissociation enthalpies in kcal/mol, from a machine-learned potential, ±0.5 kcal/mol)

CC(=O)OC(C)N(C)C + F → CF + CC(OC=O)N(C)C
Broken: C-C in CC(=O)OC(C)N(C)C 91.9, F-H in F 136.3
Formed: C-F in CF 110.3, C-H in CC(OC=O)N(C)C 96.8
ΔH = 228.2 - 207.1 = 21.1 kcal/mol